Relaxed molecules: computed positions (Å); atoms in the order of the SMILES, hydrogens last

# C=C(F)/C=C/C(F)(F)F

atom  x (Å)   y (Å)   z (Å)
C1    -1.464  -2.072  -0.885
C2    -1.240  -0.840  -0.433
F3    -2.272  0.003   -0.258
C4    0.053   -0.281  -0.091
C5    0.213   0.965   0.357
C6    1.551   1.520   0.703
F7    2.540   0.640   0.524
F8    1.594   1.912   1.984
F9    1.834   2.597   -0.040
H10   -0.632  -2.743  -1.022
H11   -2.463  -2.405  -1.114
H12   0.905   -0.933  -0.218
H13   -0.619  1.639   0.495

# FC(F)Cc1ccc(C(F)(F)F)cc1

atom  x (Å)   y (Å)   z (Å)
F1    -2.574  -3.292  -1.463
C2    -1.607  -2.571  -0.836
F3    -0.414  -3.122  -1.183
C4    -1.672  -1.134  -1.293
C5    -0.676  -0.267  -0.574
C6    0.657   -0.227  -0.981
C7    1.580   0.561   -0.307
C8    1.172   1.320   0.784
C9    2.166   2.149   1.540
F10   2.669   1.481   2.589
F11   3.201   2.511   0.777
F12   1.615   3.268   2.025
C13   -0.153  1.287   1.205
C14   -1.068  0.496   0.526
H15   -1.732  -2.698  0.239
H16   -1.497  -1.129  -2.368
H17   -2.686  -0.780  -1.113
H18   0.973   -0.816  -1.830
H19   2.609   0.595   -0.633
H20   -0.466  1.884   2.050
H21   -2.101  0.480   0.847